Electron affinities of radicals, calculated (isolated molecules, 298.15 K, from a machine-learned potential, ±0.5 kcal/mol)

radical	anion	electron affinity (kcal/mol)
N#C[C]1CCCC(S)O1	N#C[C-]1CCCC(S)O1	32.7
N#CC1CCCC([S])O1	N#CC1CCCC([S-])O1	64.6
N#C[C]1CCCCO1	N#C[C-]1CCCCO1	25.9
[NH]C(=O)C1CCCC(C=O)O1	[NH-]C(=O)C1CCCC(C=O)O1	77.3
NC(=O)[C]1CCCC(C=O)O1	NC(=O)[C-]1CCCC(C=O)O1	33.1
[NH]C(=O)C1CCCC(CO)O1	[NH-]C(=O)C1CCCC(CO)O1	72.3
NC(=O)C1CCCC(C[O])O1	NC(=O)C1CCCC(C[O-])O1	52.7
[NH]C(=O)C1CCCC(Cc2ccccc2)O1	[NH-]C(=O)C1CCCC(Cc2ccccc2)O1	70.4
NC(=O)[C]1CCCC(Cc2ccccc2)O1	NC(=O)[C-]1CCCC(Cc2ccccc2)O1	27.2
[NH]C(=O)C1CCCC(Cl)O1	[NH-]C(=O)C1CCCC(Cl)O1	74.1
NC(=O)[C]1CCCC(Cl)O1	NC(=O)[C-]1CCCC(Cl)O1	33.5
[NH]C(=O)C1CCCC(N)O1	[NH-]C(=O)C1CCCC(N)O1	70.5
NC(=O)[C]1CCCC(N)O1	NC(=O)[C-]1CCCC(N)O1	27.1
[NH]C(=O)C1CCCC(c2ccccc2)O1	[NH-]C(=O)C1CCCC(c2ccccc2)O1	71.8
NC(=O)[C]1CCCC(c2ccccc2)O1	NC(=O)[C-]1CCCC(c2ccccc2)O1	28.7
NC1CCCC(C([O])=O)O1	NC1CCCC(C(=O)[O-])O1	80.8